Reaction thermochemistry, calculated (isolated molecules, 298.15 K, machine-learned potential, ±0.8 kcal/mol)

reaction	type	reaction enthalpy (kcal/mol)	Gibbs energy of reaction (kcal/mol)
CN(C)c1nccc(Cl)n1 + ClCl ⇌ CN(C)c1nc(Cl)cc(Cl)n1 + Cl	chlorination of the aromatic ring	-31.1	-30.6
CN(C)c1nccc(Cl)n1 + ClCl ⇌ CN(CCl)c1nccc(Cl)n1 + Cl	chlorination of a saturated carbon	-31.6	-30.1
CN(C)c1nccc(Cl)n1 + ClCl ⇌ CN(C)c1ncc(Cl)c(Cl)n1 + Cl	chlorination of the aromatic ring	-25.6	-25.0
CN(C)c1nccc(Cl)n1 + O[N+](=O)[O-] ⇌ CN(C)c1nc(Cl)cc([N+](=O)[O-])n1 + O	nitration of the aromatic ring with nitric acid	-27.5	-26.2
CN(C)c1nccc(Cl)n1 + O[N+](=O)[O-] ⇌ CN(C)c1ncc([N+](=O)[O-])c(Cl)n1 + O	nitration of the aromatic ring with nitric acid	-22.9	-21.7
COC(=O)c1ccnc(C(C)=O)n1 + CO ⇌ COC(=O)c1ccnc(C(C)(O)OC)n1	addition of methanol to the carbonyl group	-12.5	1.0
COC(=O)c1ccnc(C(C)=O)n1 + NO ⇌ COC(=O)c1ccnc(C(C)=NO)n1 + O	oxime formation	-12.7	-11.1
COC(=O)c1ccnc(C(C)=O)n1 + O ⇌ CC(=O)c1nccc(C(=O)O)n1 + CO	hydrolysis of the C(=O)-O bond	1.9	1.0
COC(=O)c1ccnc(C(C)=O)n1 + ClCl ⇌ CC(=O)c1nccc(C(=O)OCCl)n1 + Cl	chlorination of a saturated carbon	-27.3	-26.5
COC(=O)c1ccnc(C(C)=O)n1 + ClCl ⇌ COC(=O)c1ccnc(C(=O)CCl)n1 + Cl	chlorination of a saturated carbon	-24.3	-23.5
COC(=O)c1ccnc(C(C)=O)n1 + CN ⇌ CN=C(C)c1nccc(C(=O)OC)n1 + O	imine formation with methylamine	-1.4	-0.5
COC(=O)c1ccnc(C(C)=O)n1 + O[N+](=O)[O-] ⇌ COC(=O)c1cc([N+](=O)[O-])nc(C(C)=O)n1 + O	nitration of the aromatic ring with nitric acid	-24.9	-23.5
COC(=O)c1ccnc(C(C)=O)n1 + O[N+](=O)[O-] ⇌ COC(=O)c1nc(C(C)=O)ncc1[N+](=O)[O-] + O	nitration of the aromatic ring with nitric acid	-19.9	-18.6
COC(=O)c1ccnc(C(N)=O)n1 + C ⇌ COC(=O)c1ccnc(C)n1 + NC=O	exchange of groups with methane	4.4	1.2
COC(=O)c1ccnc(C(N)=O)n1 + O ⇌ CO + NC(=O)c1nccc(C(=O)O)n1	hydrolysis of the C(=O)-O bond	1.9	1.0
COC(=O)c1ccnc(C(N)=O)n1 + ClCl ⇌ COC(=O)c1nc(C(N)=O)ncc1Cl + Cl	chlorination of the aromatic ring	-22.9	-22.7
COC(=O)c1ccnc(C(N)=O)n1 + O[N+](=O)[O-] ⇌ COC(=O)c1cc([N+](=O)[O-])nc(C(N)=O)n1 + O	nitration of the aromatic ring with nitric acid	-24.8	-23.4
COC(=O)c1ccnc(C(N)=O)n1 + O ⇌ COC(=O)c1ccnc(C(=O)O)n1 + N	hydrolysis of the C(=O)-N bond	4.0	4.4
COC(=O)c1ccnc(C(N)=O)n1 + O[N+](=O)[O-] ⇌ COC(=O)c1nc(C(N)=O)ncc1[N+](=O)[O-] + O	nitration of the aromatic ring with nitric acid	-19.8	-18.4
COC(=O)c1ccnc(C(N)=O)n1 + ClCl ⇌ COC(=O)c1cc(Cl)nc(C(N)=O)n1 + Cl	chlorination of the aromatic ring	-29.5	-29.0
COC(=O)c1ccnc(C)n1 + O[N+](=O)[O-] ⇌ COC(=O)c1nc(C)ncc1[N+](=O)[O-] + O	nitration of the aromatic ring with nitric acid	-21.7	-20.4
COC(=O)c1ccnc(C)n1 + ClCl ⇌ COC(=O)c1ccnc(CCl)n1 + Cl	chlorination of a saturated carbon	-25.0	-23.9
COC(=O)c1ccnc(C)n1 + ClCl ⇌ COC(=O)c1cc(Cl)nc(C)n1 + Cl	chlorination of the aromatic ring	-30.5	-30.0
COC(=O)c1ccnc(C)n1 + ClCl ⇌ COC(=O)c1nc(C)ncc1Cl + Cl	chlorination of the aromatic ring	-23.6	-23.3
COC(=O)c1ccnc(C)n1 + O ⇌ CO + Cc1nccc(C(=O)O)n1	hydrolysis of the C(=O)-O bond	2.1	1.2
COC(=O)c1ccnc(C)n1 + ClCl ⇌ Cc1nccc(C(=O)OCCl)n1 + Cl	chlorination of a saturated carbon	-27.6	-26.8
COC(=O)c1ccnc(C)n1 + O[N+](=O)[O-] ⇌ COC(=O)c1cc([N+](=O)[O-])nc(C)n1 + O	nitration of the aromatic ring with nitric acid	-26.1	-24.7